Calculated enthalpies of isomers of C11H21N3O2S2 (isolated molecules, 298.15 K, ±1.2 kJ/mol):

{"isomer": "C[C@@H]1C[C@H](NN)[C@@H](C(N)=O)[C@H]2C[C@@H](O)SC[C@@]12S", "delta_h_relative_to_the_lowest_isomer_listed_kj_per_mol": 0}
{"isomer": "C[C@@H]1C[C@@H](NN)[C@H](C(N)=O)[C@@H]2C[C@@H](O)SC[C@]12S", "delta_h_relative_to_the_lowest_isomer_listed_kj_per_mol": 13}
{"isomer": "C[C@@H]1C[C@@H](NN)[C@@H](C(N)=O)[C@H]2C[C@H](O)SC[C@@]12S", "delta_h_relative_to_the_lowest_isomer_listed_kj_per_mol": 15}
{"isomer": "C[C@@H]1C[C@@H](NN)[C@H](C(N)=O)[C@H]2C[C@H](O)SC[C@@]12S", "delta_h_relative_to_the_lowest_isomer_listed_kj_per_mol": 20}